# Effects of one substituent (calculated, isolated molecules, 298.15 K, ±2 kJ/mol)

## Bond dissociation enthalpy

| substituent | molecule | product | bond dissociation enthalpy (kJ/mol) |
| --- | --- | --- | --- |
| aminomethyl | CC(C)(C)CC(O)CCN | CC(C)(C)C[C](O)CCN + [H] | 381.1 |
| tert-butyl | CC(C)(C)CC(O)CC(C)(C)C | CC(C)(C)C[C](O)CC(C)(C)C + [H] | 382.7 |
| amino | CC(C)(C)CC(O)CN | CC(C)(C)C[C](O)CN + [H] | 383.9 |
| benzyl | CC(C)(C)CC(O)CCc1ccccc1 | CC(C)(C)C[C](O)CCc1ccccc1 + [H] | 387.1 |
| cyano | CC(C)(C)CC(O)CC#N | CC(C)(C)C[C](O)CC#N + [H] | 393.6 |

| substituent | molecule | product | bond dissociation enthalpy (kJ/mol) |
| --- | --- | --- | --- |
| isopropyl | CC(C)C1CCN(C(C)C)C(=O)C1 | CC(C)C1[CH]CN(C(C)C)C(=O)C1 + [H] | 416.2 |
| methyl | CC1CCN(C(C)C)C(=O)C1 | CC1[CH]CN(C(C)C)C(=O)C1 + [H] | 418.1 |
| vinyl | C=CC1CCN(C(C)C)C(=O)C1 | C=CC1[CH]CN(C(C)C)C(=O)C1 + [H] | 418.3 |
| methoxy | COC1CCN(C(C)C)C(=O)C1 | COC1[CH]CN(C(C)C)C(=O)C1 + [H] | 421.4 |
| fluoro | CC(C)N1CCC(F)CC1=O | CC(C)N1C[CH]C(F)CC1=O + [H] | 421.9 |

## Deprotonation enthalpy

| substituent | molecule | product | deprotonation enthalpy (kJ/mol) |
| --- | --- | --- | --- |
| methylsulfonyl | CS(=O)(=O)c1c[nH]c2cc(Br)ccc12 | CS(=O)(=O)c1c[n-]c2cc(Br)ccc12 | 1363.4 |
| trifluoromethyl | FC(F)(F)c1c[nH]c2cc(Br)ccc12 | FC(F)(F)c1c[n-]c2cc(Br)ccc12 | 1385.4 |
| methoxycarbonyl | COC(=O)c1c[nH]c2cc(Br)ccc12 | COC(=O)c1c[n-]c2cc(Br)ccc12 | 1389.2 |
| bromo | Brc1ccc2c(Br)c[nH]c2c1 | Brc1ccc2c(Br)c[n-]c2c1 | 1401.5 |
| aminomethyl | NCc1c[nH]c2cc(Br)ccc12 | NCc1c[n-]c2cc(Br)ccc12 | 1425.5 |